Vibrations, calculated (gas phase, harmonic):

OCc1cnc2cc(OC(F)(F)F)ccc2c1, C11H8F3NO2

Vibrational wavenumbers, cm⁻¹: 23, 43, 57, 93, 101, 152, 184, 205, 271, 306, 308, 357, 393, 414, 447, 461, 482, 510, 534, 550, 593, 626, 628, 666, 710, 720, 769, 787, 828, 870, 890, 912, 924, 967, 978, 989, 1000, 1014, 1080, 1143, 1172, 1182, 1215, 1220, 1224, 1248, 1274, 1296, 1306, 1362, 1376, 1394, 1410, 1425, 1458, 1501, 1510, 1541, 1623, 1657, 1674, 3023, 3087, 3142, 3185, 3187, 3215, 3242, 3835
Zero-point energy: 4.834 eV
Entropy at 298.15 K (vibrations below 60 cm^-1 counted as 60): 496.7 J/(mol K)
Rotational constants (GHz): 1.518, 0.200, 0.183

OCc1cnc2nnncc2c1, C7H6N4O

Vibrational wavenumbers, cm⁻¹: 60, 104, 155, 172, 238, 276, 357, 395, 427, 482, 487, 548, 549, 642, 676, 738, 802, 842, 856, 898, 964, 972, 979, 1009, 1051, 1092, 1168, 1176, 1232, 1254, 1271, 1284, 1326, 1363, 1420, 1450, 1456, 1475, 1515, 1588, 1624, 1668, 3004, 3038, 3144, 3166, 3210, 3865
Zero-point energy: 3.562 eV
Entropy at 298.15 K (vibrations below 60 cm^-1 counted as 60): 401.2 J/(mol K)
Rotational constants (GHz): 2.459, 0.625, 0.500

OCc1cncc(CC[C@H]2SCNC[C@@H](O)[C@H](SCCl)[C@H]2F)c1, C15H22ClFN2O2S2

Vibrational wavenumbers, cm⁻¹: 14, 27, 32, 41, 45, 65, 70, 80, 101, 130, 142, 154, 164, 178, 203, 209, 223, 256, 263, 291, 299, 310, 332, 342, 361, 365, 378, 402, 409, 441, 471, 476, 492, 504, 524, 553, 584, 586, 633, 662, 680, 706, 722, 738, 742, 754, 784, 855, 869, 898, 918, 926, 942, 951, 957, 974, 995, 1010, 1016, 1030, 1046, 1050, 1058, 1064, 1103, 1112, 1116, 1144, 1164, 1180, 1181, 1195, 1208, 1220, 1234, 1237, 1243, 1251, 1261, 1276, 1283, 1290, 1300, 1308, 1324, 1328, 1334, 1353, 1354, 1362, 1372, 1396, 1403, 1408, 1437, 1448, 1451, 1474, 1479, 1486, 1488, 1502, 1506, 1510, 1525, 1626, 1653, 2986, 2991, 3006, 3020, 3024, 3044, 3048, 3052, 3063, 3067, 3092, 3095, 3097, 3099, 3114, 3151, 3159, 3171, 3176, 3580, 3679, 3838
Zero-point energy: 9.954 eV
Entropy at 298.15 K (vibrations below 60 cm^-1 counted as 60): 681.9 J/(mol K)
Rotational constants (GHz): 0.297, 0.137, 0.127

OCc1cncc(CN(/C(=N\O)c2cnc[nH]2)C(F)F)c1, C12H13F2N5O2

Vibrational wavenumbers, cm⁻¹: 16, 45, 74, 84, 91, 106, 115, 127, 136, 166, 174, 177, 213, 242, 268, 310, 330, 346, 360, 386, 423, 436, 470, 503, 525, 545, 584, 600, 632, 651, 668, 681, 693, 722, 731, 765, 816, 852, 869, 899, 918, 935, 944, 953, 977, 981, 995, 1004, 1032, 1046, 1064, 1084, 1108, 1140, 1147, 1178, 1193, 1199, 1220, 1231, 1264, 1279, 1295, 1320, 1345, 1356, 1358, 1360, 1388, 1404, 1432, 1454, 1457, 1459, 1466, 1494, 1499, 1503, 1512, 1621, 1623, 1649, 1666, 3014, 3050, 3091, 3126, 3152, 3164, 3170, 3170, 3266, 3269, 3648, 3670, 3838
Zero-point energy: 7.068 eV
Entropy at 298.15 K (vibrations below 60 cm^-1 counted as 60): 579.2 J/(mol K)
Rotational constants (GHz): 0.555, 0.242, 0.200